Molecules heated until they break, 1.5 ps at each temperature, computed

SMILES	first breaks at (K)	bonds broken	pieces
[N-]=[N+]=NSSC1CCCC(C2CC2)C1	2500	N–S	C9H15S2 and N3
FC(F)(F)SC12CC(C=CN3BN([SiH3])B(ONBS)NB3C(F)(F)F)(C1)C2	4000	B–C, B–H, C=C, 4 C–C, C–F, 2 C–H, C–S and N–O	C2H7B3FN3OSi, CHF3S, C3H3, BH3NS, C2H2 and CF2 (difluorocarbene)
CC(C)(C#N)C(F)(F)[PH]1=N[PH](C(F)(F)C(C)(C)C#N)=NP(C(F)(F)C(C)(C)C#N)(C(F)(F)C(C)(C)C#N)=N1	3200	C–C, C–H and C–P	C15H20F6N6P3, C4H6N and CF2
CC(C)(C(=O)OF)C1COCCOC(C(C)(C)C(=O)OF)CO1	1800	C–C and F–O	C13H22FO5, CO2 and F

* * *

SMILES,first breaks at (K),bonds broken,pieces
NC(F)(F)C(C(N)(F)F)(C(N)(F)F)C(N)(F)F,4000,"2 C–C, C–F, C–N and N–H","C3H2F3N, CH2F2N, CHF2N, H3N (ammonia) and F"
FC(F)(F)C#COc1ccc2c(c1)C1(OC#CC(F)(F)F)c3ccccc3C2(OC#CC(F)(F)F)c2cc(OC#CC(F)(F)F)ccc21,3200,C–O,C29H10F9O3 and C3F3O
P[SiH2]c1ccc2ccc3c([SiH2]P)ccc4ccc1c2c43,4000,P–Si and Si–H,C16H13PSi2 and H3P
ClBPC12CC(PBCl)(C1)C2,4000,"B–Cl, B–P, 2 C–C, C–H and 2 C–P","C5H6B, BPH3Cl and PHCl"
C1CC1c1sc(C2CC2)c(C2CC2)c1C1CC1,4000,"C~C, C~S, 7 C–C and 2 C–H","C8H6, 3 C2H4 (ethylene), C2HS and H"
COC#CSC12C3C4(F)C1(N)C1C4(NC(F)(F)S)C3(c3ccccc3)C12SC1CC1,3200,3 C–C and C–O,C20H16F3N2OS3 and CH3
PBCNNC12CC3CC(CC(C3)C1)C2,2500,"B–C, N–H and N–N",C10H17N and CH5BNP
CNNC12CC(OOc3cc4ccc5ccc(BC(F)(F)c6ccc(C)cc6)c6ccc(c3)c4c56)(C1)C2,1800,C–C and O–O,C24H16BF2O and C6H11N2O
O=C(C[Si]1(CC2CCCCC2)O[SiH2]O[SiH]([SiH3])O1)PC(F)(F)F,3200,"C–C, C–P, Si–H and Si–Si","C8H19O3Si3, CHF3P, H2Si and CO (carbon monoxide)"
C=Cc1ccc2c(c1)C1c3ccccc3C2(C(C)(C)C(C)(C)C)c2ccccc21,3200,2 C–C,C25H21 and C4H9
C1CCC(CC23CC4(CC5CCCCC5)CC(CC5CCCCC5)(C2)CC(CC2CCCCC2)(C3)C4)CC1,4000,14 C–C and 6 C–H,"C15H22, C5H8, C4H7, 3 C3H5, 2 C2H4 (ethylene) and 2 other small pieces"
COPS(=O)(=O)POC,2500,C–O and 2 P–S,"CH4OP, CH3, SO2 (sulfur dioxide) and PHO"

* * *

SMILES,first breaks at (K),bonds broken,pieces
[N-]=[N+]=NC(=O)c1cc(C(=O)N=[N+]=[N-])c(C(=O)N=[N+]=[N-])c(C(=O)N=[N+]=[N-])c1,1800,C–C and N=N,C10H2N10O4 and N2 (nitrogen)
N#CC12CC(c3ccc(C(c4ccc(C56CC(C#N)(C5)C6)cc4)(c4ccc(C56CC(C#N)(C5)C6)cc4)c4ccc(C56CC(C#N)(C5)C6)cc4)cc3)(C1)C2,4000,9 C–C and 2 C–H,"C44H34N2, C4H4N, CHN and H"
C=CC12CC(C(=O)C34CC([SiH2]S/C=C/N=[N+]=[N-])(C3)C4)(C1)C2,3200,3 C–C and N=N,"C7H10NSSi, C8H9O and N2"
C=CC(=O)[SiH2]OOB1NBN(OO[SiH2]C(=O)C=C)B(OO[SiH2]C(=O)C=C)N1OO[SiH2]C(=O)C=C,2500,"3 B–N, C–C, 3 C–Si, N–O, 3 O–O and 2 Si–H","C3H8B2N2O4Si2, BSiH3O3, 2 C3H3O, C2H3, SiH2O and 2 other small pieces"